Computed electron affinities of radicals (isolated molecules, 298.15 K, ±2 kJ/mol)

| radical | anion | electron affinity (kJ/mol) |
| --- | --- | --- |
| O=[N+]([O-])c1cc([S])ccn1 | O=[N+]([O-])c1cc([S-])ccn1 | 332 |